**Effects of one substituent (calculated, isolated molecules, 298.15 K, ±2 kJ/mol)**

Bond dissociation enthalpy:

| substituent | molecule | product | bond dissociation enthalpy (kJ/mol) |
| --- | --- | --- | --- |
| methylsulfonyl | CCOC(=O)OCS(C)(=O)=O | CCOC(=O)O[CH]S(C)(=O)=O + [H] | 416.4 |
| ethynyl | C#CCOC(=O)OCC | C#C[CH]OC(=O)OCC + [H] | 366.3 |
| propynyl | CC#CCOC(=O)OCC | CC#C[CH]OC(=O)OCC + [H] | 365.6 |
| methylsulfinyl | CCOC(=O)OCS(C)=O | CCOC(=O)O[CH]S(C)=O + [H] | 413.1 |
| H | CCOC(=O)OC | [CH2]OC(=O)OCC + [H] | 417.2 |

Deprotonation enthalpy:

| substituent | molecule | product | deprotonation enthalpy (kJ/mol) |
| --- | --- | --- | --- |
| methoxymethyl | COCCC(O)(CCl)OC | COCCC([O-])(CCl)OC | 1495.2 |
| H | COC(C)(O)CCl | COC(C)([O-])CCl | 1489.3 |
| nitro | COC(O)(CCl)C[N+](=O)[O-] | COC([O-])(CCl)C[N+](=O)[O-] | 1432.7 |
| 4-(trifluoromethyl)phenyl | COC(O)(CCl)Cc1ccc(C(F)(F)F)cc1 | COC([O-])(CCl)Cc1ccc(C(F)(F)F)cc1 | 1443.2 |
| isopropenyl | C=C(C)CC(O)(CCl)OC | C=C(C)CC([O-])(CCl)OC | 1474.5 |

Hydrolysis of the C(=O)-O bond with O:

| substituent | molecule | product | reaction enthalpy (kJ/mol) |
| --- | --- | --- | --- |
| acetyl | CC(=O)COC(=O)C(O)[N+](=O)[O-] | CC(=O)CO + O=C(O)C(O)[N+](=O)[O-] | 7.6 |
| isopropyl | CC(C)COC(=O)C(O)[N+](=O)[O-] | CC(C)CO + O=C(O)C(O)[N+](=O)[O-] | 30.7 |
| cyano | N#CCOC(=O)C(O)[N+](=O)[O-] | N#CCO + O=C(O)C(O)[N+](=O)[O-] | 5.3 |
| hydroxy | O=C(OCO)C(O)[N+](=O)[O-] | O=C(O)C(O)[N+](=O)[O-] + OCO | 16.0 |
| ethynyl | C#CCOC(=O)C(O)[N+](=O)[O-] | C#CCO + O=C(O)C(O)[N+](=O)[O-] | 15.6 |